## Computed enthalpies of isomers (isolated molecules, 298.15 K)

### C13H18F3N3OS (±4 kJ/mol)

isomer: enthalpy above the lowest of these (kJ/mol)
NC[C@@H]1CCCC[C@H](C(F)(F)F)[C@@H]1Oc1nccc(S)n1: 0.0
C[C@@H]1CC[C@@H]2C[C@@H](C(F)(F)F)S[C@H](Oc3nc[nH]n3)C[C@H]21: 33.6

### C10H15N (±0.9 kJ/mol)

CC#C/C=C/N(C)CC1CC1: 0.0
CC#C/C=C\N(C)CC1CC1: 4.9

### C7H8BFO3 (±2 kJ/mol)

Cc1cc(OB(O)O)ccc1F: 0.0
OB(O)OCc1ccc(F)cc1: 15.0
OCc1cc(F)ccc1B(O)O: 113.7

### C9H15N (±0.8 kJ/mol)

C(/CC1CC1)=N\CC1CC1: 0.0
C(/CC1CC1)=N/CC1CC1: 16.5

### C7H9NO3S (±2 kJ/mol)

O=C(O)N(CCO)c1cccs1: 0.0
COc1cccc(S(C)(=O)=O)n1: 78.1
C#CC[C@@H]1C(=O)N[C@H]1S(C)(=O)=O: 244.0
C[S@@](=O)C/C(=N/O)c1ccco1: 294.0

### C8H12N2OS (±2 kJ/mol)

CC(C)(C)c1nc(C(N)=O)cs1: 0.0
CC(C)NC(=O)Nc1cccs1: 46.4
CC(=O)Nc1cscc1N(C)C: 109.0
CC(=O)Nc1ccc(N(C)C)s1: 128.6
CC(C)NC(=S)Nc1ccco1: 132.9
CN(C)c1ncccc1[S@@](C)=O: 213.1